# Calculated conformers (gas phase, atoms numbered as in the SMILES, hydrogens last, from a machine-learned potential, ±0.1 kcal/mol)

## O=CC=C=C[C@@H]1CO1

conformer	shape	relative energy (kcal/mol)
1	O1-C2-C3-C4 -180°; C4-C5-C6-C7 -153°	0.00
2	O1-C2-C3-C4 180°; C4-C5-C6-C7 70°	1.24
3	O1-C2-C3-C4 -179°; C4-C5-C6-C7 -86°	2.63
4	O1-C2-C3-C4 -9°; C4-C5-C6-C7 -41°	4.22

## CC(=N)OCc1ccc(C)cc1

conformer	shape	relative energy (kcal/mol)
1	C1-C2-O4-C5 -177°; C2-O4-C5-C6 86°; O4-C5-C6-C7 79°	0.00
2	C1-C2-O4-C5 180°; C2-O4-C5-C6 178°; O4-C5-C6-C7 89°	0.10
3	C1-C2-O4-C5 177°; C2-O4-C5-C6 73°; O4-C5-C6-C7 37°	2.16
4	C1-C2-O4-C5 180°; C2-O4-C5-C6 -180°; O4-C5-C6-C7 89°	2.48

## O=[N+]([O-])CCCCl

conformer	shape	relative energy (kcal/mol)
1	O1-N2-C4-C5 159°; N2-C4-C5-C6 -65°; C4-C5-C6-Cl7 -62°	0.00
2	O1-N2-C4-C5 89°; N2-C4-C5-C6 175°; C4-C5-C6-Cl7 62°	1.00
3	O1-N2-C4-C5 112°; N2-C4-C5-C6 -62°; C4-C5-C6-Cl7 -178°	1.14
4	O1-N2-C4-C5 87°; N2-C4-C5-C6 180°; C4-C5-C6-Cl7 -180°	2.04
5	O1-N2-C4-C5 42°; N2-C4-C5-C6 85°; C4-C5-C6-Cl7 -62°	2.36